**Reaction thermochemistry (computed, isolated molecules, 298.15 K, ±0.03 eV)**

reaction	type	ΔH (eV)	Gibbs energy of reaction (eV)
O=C(CCCl)NO + O (water) -> NO (hydroxylamine) + O=C(O)CCCl	hydrolysis of the C(=O)-N bond	0.141	0.062
O=C(CCCl)NO + ClCl (chlorine) -> O=C(CC(Cl)Cl)NO + Cl (hydrogen chloride)	chlorination of a saturated carbon	-1.138	-1.114
O=C(CCCl)NO + O (water) -> O=C(CCO)NO + Cl (hydrogen chloride)	exchange of chlorine for hydroxyl	0.183	0.221
O=C(CCCl)NO + ClCl (chlorine) -> O=C(NO)C(Cl)CCl + Cl (hydrogen chloride)	chlorination of a saturated carbon	-1.125	-1.101
O=C(CCCl)NO -> C=CC(=O)NO + Cl (hydrogen chloride)	loss of hydrogen chloride	0.623	0.173
O=C(CCCl)NO + C (methane) -> CCCCl + O=CNO	exchange of groups with methane	0.400	0.311
O=C(CCCl)NO + C (methane) -> CCC(=O)NO + CCl (chloromethane)	exchange of groups with methane	0.189	0.122
CCc1nc(O)co1 + C (methane) -> CC (ethane) + Cc1nc(O)co1	exchange of groups with methane	0.096	0.052
CCc1nc(O)co1 + ClCl (chlorine) -> CCc1nc(O)c(Cl)o1 + Cl (hydrogen chloride)	chlorination of the aromatic ring	-1.068	-1.053
CCc1nc(O)co1 + ClCl (chlorine) -> Oc1coc(CCCl)n1 + Cl (hydrogen chloride)	chlorination of a saturated carbon	-1.202	-1.191
CCc1nc(O)co1 + ClCl (chlorine) -> CC(Cl)c1nc(O)co1 + Cl (hydrogen chloride)	chlorination of a saturated carbon	-1.190	-1.155
CCc1nc(O)co1 + O[N+](=O)[O-] (nitric acid) -> CCc1nc(O)c([N+](=O)[O-])o1 + O (water)	nitration of the aromatic ring with nitric acid	-1.225	-1.143
C=CCC=COCC(=C)P(C)C + ClCl (chlorine) -> C=CCC=COC(Cl)C(=C)P(C)C + Cl (hydrogen chloride)	chlorination of a saturated carbon	-1.311	-1.285
C=CCC=COCC(=C)P(C)C + Br (hydrogen bromide) -> C=CCC(Br)COCC(=C)P(C)C	addition of hydrogen bromide to the C=C bond	-0.626	-0.134
C=CCC=COCC(=C)P(C)C + O (water) -> C=C(COC=CCCCO)P(C)C	addition of water to the C=C bond	-0.494	0.043
C=CCC=COCC(=C)P(C)C + BrBr (bromine) -> C=CCC=COCC(Br)(CBr)P(C)C	addition of bromine to the C=C bond	-1.187	-0.673
C=CCC=COCC(=C)P(C)C + Cl (hydrogen chloride) -> C=C(COC=CCC(C)Cl)P(C)C	addition of hydrogen chloride to the C=C bond	-0.759	-0.256
C=CCC=COCC(=C)P(C)C + [H][H] (hydrogen) -> C=CCC=COCC(C)P(C)C	hydrogenation of the C=C bond	-1.292	-0.916
C=CCC=COCC(=C)P(C)C + Br (hydrogen bromide) -> C=CCCC(Br)OCC(=C)P(C)C	addition of hydrogen bromide to the C=C bond	-0.804	-0.323
C=CCC=COCC(=C)P(C)C + BrBr (bromine) -> C=C(COC=CCC(Br)CBr)P(C)C	addition of bromine to the C=C bond	-1.324	-0.788